Computed isomers (gas phase, 298.15 K)

C8H14OS2 (±0.2 kcal/mol)

isomer: relative enthalpy (kcal/mol)
CS[C@H]1CO[C@@H]2CCCS[C@@H]21: 0.0
CS[C@H]1CO[C@H]2CCCS[C@@H]21: 0.5
CS[C@H]1CO[C@@H]2CCCS[C@H]21: 1.7
CS[C@H]1CO[C@H]2CCCS[C@H]21: 3.5

C6H9NO3S (±0.2 kcal/mol)

COC(=O)/C=N/C(=O)CSC: 0.0
COC(=O)/C=N\C(=O)CSC: 0.3

C14H16N4O5 (±0.3 kcal/mol)

O=C(O)[C@H]1NCC[C@]2(C(=O)Nc3cccnc3)C[C@H]([N+](=O)[O-])[C@H]12: 0.0
O=C(O)[C@H]1NCC[C@@]2(C(=O)Nc3cccnc3)C[C@H]([N+](=O)[O-])[C@@H]12: 2.4
O=C(O)[C@H]1NCC[C@]2(C(=O)Nc3cccnc3)C[C@H]([N+](=O)[O-])[C@@H]12: 12.4
O=C(O)[C@H]1NCC[C@@]2(C(=O)Nc3cccnc3)C[C@H]([N+](=O)[O-])[C@H]12: 14.3

C22H27NS (±0.3 kcal/mol)

Cc1cccc(N(C[C@]23CCC[C@H]2CCCS3)c2ccccc2)c1: 0.0
Cc1cccc(N(C[C@]23CCC[C@@H]2CCCS3)c2ccccc2)c1: 2.7

C7H11F2NO2 (±0.2 kcal/mol)

O=[N+]([O-])[C@H]1CCCC[C@@H]1C(F)F: 0.0
O=[N+]([O-])[C@H]1CCCC[C@H]1C(F)F: 1.2

C6H11NO3Si (±0.2 kcal/mol)

O=C1NC(=O)[C@H](CCO)[C@H]1[SiH3]: 0.0
O=C1NC(=O)[C@@H](CCO)[C@H]1[SiH3]: 1.3

C7H11ClOSi2 (±0.5 kcal/mol)

[SiH3]CO[SiH2]c1ccc(Cl)cc1: 0.0
[SiH3][SiH2]OCc1ccc(Cl)cc1: 3.5

C10H21NO2Si (±0.2 kcal/mol)

C[Si](C)(C)[C@H]1[C@@H]2NCO[C@H]2CC[C@H]1O: 0.0
C[Si](C)(C)[C@H]1[C@@H]2NCO[C@H]2CC[C@@H]1O: 1.6
C[Si](C)(C)[C@H]1[C@H]2NCO[C@@H]2CC[C@H]1O: 4.3
C[Si](C)(C)[C@H]1[C@H]2NCO[C@@H]2CC[C@@H]1O: 4.4